## Reaction enthalpies from bond strengths, calculated (isolated molecules, 298.15 K, bond dissociation enthalpies in kJ/mol, from a machine-learned potential, ±1.9 kJ/mol)

C=C(C)C(Cl)CO + S → CS + C=CC(Cl)CO: ΔH 32.6 kJ/mol
  broken: C-C in C=C(C)C(Cl)CO 415.5, S-H in S 380.5
  formed: C-S in CS 311.1, C-H in C=CC(Cl)CO 452.3

C=CCC(Cl)CO + S → C=CCC(S)Cl + CO: ΔH 42.1 kJ/mol
  broken: C-C in C=CCC(Cl)CO 363.0, S-H in S 380.5
  formed: C-S in C=CCC(S)Cl 299.8, C-H in CO 401.6

CC(=O)NC(Cl)CO + S → CC(=O)NC(S)Cl + CO: ΔH 57.9 kJ/mol
  broken: C-C in CC(=O)NC(Cl)CO 359.2, S-H in S 380.5
  formed: C-S in CC(=O)NC(S)Cl 280.2, C-H in CO 401.6